# Computed enthalpies of isomers (isolated molecules, 298.15 K)

## C9H12N2O2 (±0.2 kcal/mol)

| isomer | enthalpy above the lowest of these (kcal/mol) |
| --- | --- |
| C=C[C@@H](CC#N)OC/C=C/C(N)=O | 0.0 |
| C=C[C@@H](CC#N)OC/C=C\C(N)=O | 3.3 |

## C16H29NO (±0.3 kcal/mol)

| isomer | enthalpy above the lowest of these (kcal/mol) |
| --- | --- |
| C1CNC[C@@H]2CC[C@@H](CC3CCOCC3)C[C@@H]2C1 | 0.0 |
| C1CNC[C@@H]2CC[C@H](CC3CCOCC3)C[C@H]2C1 | 3.9 |
| C1CNC[C@@H]2CC[C@H](CC3CCOCC3)C[C@@H]2C1 | 7.0 |

## C10H14BrF3O3S2 (±0.3 kcal/mol)

| isomer | enthalpy above the lowest of these (kcal/mol) |
| --- | --- |
| CCO[C@@H]1CO[C@@]2(OC(F)(F)F)SCSC[C@@H]2[C@H]1Br | 0.0 |
| CCO[C@@H]1CO[C@@]2(OC(F)(F)F)SCSC[C@@H]2[C@@H]1Br | 1.8 |
| CCO[C@@H]1CO[C@@]2(OC(F)(F)F)SCSC[C@H]2[C@H]1Br | 3.0 |
| CCO[C@@H]1CO[C@@]2(OC(F)(F)F)SCSC[C@H]2[C@@H]1Br | 4.6 |

## C6H10ClF2NO (±0.5 kcal/mol)

| isomer | enthalpy above the lowest of these (kcal/mol) |
| --- | --- |
| FC(F)O[C@@]1(Cl)CCCCN1 | 0.0 |
| CO/C(CC(F)F)=N/CCCl | 16.5 |

## C11H15NO2S (±0.7 kcal/mol)

| isomer | enthalpy above the lowest of these (kcal/mol) |
| --- | --- |
| NS(=O)(=O)[C@@H]1CCCCc2ccccc21 | 0.0 |
| O=S(=O)(c1ccccc1)[C@@H]1CCCNC1 | 15.6 |
| C=CC[C@@H](C)c1cccc(S(N)(=O)=O)c1 | 19.6 |

## C12H15N5O (±0.3 kcal/mol)

| isomer | enthalpy above the lowest of these (kcal/mol) |
| --- | --- |
| N#Cc1ncc([C@@H](O)[C@]23CCN[C@H]2CCN3)cn1 | 0.0 |
| N#Cc1ncc([C@@H](O)[C@@]23CCN[C@@H]2CCN3)cn1 | 0.1 |
| N#Cc1ncc([C@@H](O)[C@]23CCN[C@@H]2CCN3)cn1 | 13.6 |
| N#Cc1ncc([C@@H](O)[C@@]23CCN[C@H]2CCN3)cn1 | 17.3 |

## C6H8N2O3 (±0.5 kcal/mol)

| isomer | enthalpy above the lowest of these (kcal/mol) |
| --- | --- |
| COC(=O)c1nc(CO)c[nH]1 | 0.0 |
| NCc1cc(CC(=O)O)on1 | 22.1 |
| N#C[C@@](O)(C[C@@H]1CO1)C(N)=O | 24.6 |
| OCCc1coc(/C=N/O)n1 | 49.6 |
| NC(=O)C1=CCC[C@@H]1[N+](=O)[O-] | 54.0 |
| C=CN1C[C@@H]([N+](=O)[O-])CC1=O | 63.9 |

## C18H36Si (±0.3 kcal/mol)

| isomer | enthalpy above the lowest of these (kcal/mol) |
| --- | --- |
| C[Si](C)(C)[C@@H]1CCCC[C@@H]1CCC1CCCCCC1 | 0.0 |
| C[Si](C)(C)[C@@H]1CCCC[C@H]1CCC1CCCCCC1 | 0.3 |